Computed isomers of C7H10O4S (isolated molecules, 298.15 K, ±0.01 eV):

| isomer | relative enthalpy (eV) |
| --- | --- |
| C[S@@](=O)CC(=O)C(=O)C[C@H]1CO1 | 0.000 |
| C[S@@](=O)CC(=O)C(=O)C[C@@H]1CO1 | 0.002 |